Computed bond strengths (gas phase, 298.15 K, from a machine-learned potential, ±2 kJ/mol):

CCc1cccc(NCOC)c1

bond  radicals formed                               bond dissociation enthalpy (kJ/mol)
C-H   CCc1[c]ccc(NCOC)c1 + hydrogen atom ([H])      475
C-H   CCc1cc[c]c(NCOC)c1 + hydrogen atom ([H])      474
C-H   CCc1[c]c(NCOC)ccc1 + hydrogen atom ([H])      472
C-H   CCc1c[c]cc(NCOC)c1 + hydrogen atom ([H])      470
C-C   ethyl radical ([CH2]C) + COCNc1c[c]ccc1       427
C-H   [CH2]Cc1cccc(NCOC)c1 + hydrogen atom ([H])    426
C-N   CCc1c[c]ccc1 + COC[NH]                        425
C-H   [CH2]OCNc1cccc(CC)c1 + hydrogen atom ([H])    404
C-H   CCc1cccc(N[CH]OC)c1 + hydrogen atom ([H])     391
N-H   CCc1cccc([N]COC)c1 + hydrogen atom ([H])      377
C-H   C[CH]c1cccc(NCOC)c1 + hydrogen atom ([H])     367
C-O   CCc1cccc(NC[O])c1 + methyl radical ([CH3])    354
C-O   [CH2]Nc1cccc(CC)c1 + methoxy radical (C[O])   338
C-C   methyl radical ([CH3]) + [CH2]c1cccc(NCOC)c1  325
C-N   CCc1cccc([NH])c1 + [CH2]OC                    309

CN(C=Cc1ccc(Cl)cc1)CC=O

bond  radicals formed                                     bond dissociation enthalpy (kJ/mol)
C-C   [CH]=CN(C)CC=O + Clc1cc[c]cc1                       496
C-H   CN(C=Cc1c[c]c(Cl)cc1)CC=O + hydrogen atom ([H])     477
C-H   CN(C=Cc1[c]cc(Cl)cc1)CC=O + hydrogen atom ([H])     467
C-H   CN([C]=Cc1ccc(Cl)cc1)CC=O + hydrogen atom ([H])     440
C-H   CN(C=[C]c1ccc(Cl)cc1)CC=O + hydrogen atom ([H])     439
C-Cl  CN(C=Cc1cc[c]cc1)CC=O + chlorine atom ([Cl])        408
C-N   C[N]CC=O + [CH]=Cc1ccc(Cl)cc1                       401
C-H   [CH2]N(C=Cc1ccc(Cl)cc1)CC=O + hydrogen atom ([H])   380
C-H   CN(C=Cc1ccc(Cl)cc1)C[C]=O + hydrogen atom ([H])     366
C-H   CN([CH]C=O)C=Cc1ccc(Cl)cc1 + hydrogen atom ([H])    314
C-C   [CH2]N(C)C=Cc1ccc(Cl)cc1 + formyl radical ([CH]=O)  301
C-N   methyl radical ([CH3]) + O=CC[N]C=Cc1ccc(Cl)cc1     265
C-N   C[N]C=Cc1ccc(Cl)cc1 + [CH2]C=O                      236